Reaction energies, computed (isolated molecules, 298.15 K, ±3 kJ/mol)

reaction: reaction enthalpy (kJ/mol); ΔG (kJ/mol)
CP(C)CC(N=O)C(F)F + methane, C = CC(N=O)C(F)F + CP(C)C: 1; -5
CP(C)CC(N=O)C(F)F + chlorine, ClCl = CP(CCl)CC(N=O)C(F)F + hydrogen chloride, Cl: -115; -110
CP(C)CC(N=O)C(F)F + chlorine, ClCl = CP(C)CC(Cl)(N=O)C(F)F + hydrogen chloride, Cl: -110; -106
CP(C)CC(N=O)C(F)F + methane, C = CC(CP(C)C)N=O + FCF: 17; 9
CP(C)CCN=O + chlorine, ClCl = CP(C)C(Cl)CN=O + hydrogen chloride, Cl: -120; -117
CP(C)CCN=O + methane, C = CCP(C)C + CN=O: 17; 9
CP(C)CCN=O + methane, C = CCN=O + CP(C)C: 5; 0
CP(C)CCN=O + chlorine, ClCl = CP(CCl)CCN=O + hydrogen chloride, Cl: -112; -110
CS(=O)(=O)CC(N=O)C(F)(F)F + chlorine, ClCl = CS(=O)(=O)CC(Cl)(N=O)C(F)(F)F + hydrogen chloride, Cl: -97; -92
CS(=O)(=O)CC(N=O)C(F)(F)F + methane, C = CCS(C)(=O)=O + O=NCC(F)(F)F: 5; -9
CS(=O)(=O)CC(N=O)C(F)(F)F + methane, C = CC(N=O)C(F)(F)F + dimethyl sulfone, CS(C)(=O)=O: -7; -17
CS(=O)(=O)CC(N=O)C(F)(F)F + chlorine, ClCl = CS(=O)(=O)C(Cl)C(N=O)C(F)(F)F + hydrogen chloride, Cl: -89; -85
CS(=O)(=O)CC(O)N=O + chlorine, ClCl = CS(=O)(=O)C(Cl)C(O)N=O + hydrogen chloride, Cl: -93; -91
CS(=O)(=O)CC(O)N=O + chlorine, ClCl = CS(=O)(=O)CC(O)(Cl)N=O + hydrogen chloride, Cl: -118; -113
CS(=O)(=O)CC(O)N=O = CS(=O)(=O)C=CN=O + water, O: 77; 28
CS(=O)(=O)CC(O)N=O + methane, C = CC(O)N=O + dimethyl sulfone, CS(C)(=O)=O: 4; -4
CS(=O)(=O)CCN=O + chlorine, ClCl = O=NCCS(=O)(=O)CCl + hydrogen chloride, Cl: -93; -89
CS(=O)(=O)CCN=O + methane, C = CCN=O + dimethyl sulfone, CS(C)(=O)=O: 6; 0
CS(=O)(=O)CCN=O + chlorine, ClCl = CS(=O)(=O)CC(Cl)N=O + hydrogen chloride, Cl: -106; -102
CS(=O)(=O)CCN=O + methane, C = CCS(C)(=O)=O + CN=O: 10; 1
CSC(C)N=O + chlorine, ClCl = CSC(CCl)N=O + hydrogen chloride, Cl: -108; -106
CSC(C)N=O + chlorine, ClCl = CC(N=O)SCCl + hydrogen chloride, Cl: -111; -108
CSC(C)N=O + methane, C = ethane, CC + CSCN=O: 28; 24
CSC(C)N=O + hydrogen peroxide, OO = CC(N=O)S(C)=O + water, O: -201; -196
CSCC(N=O)OC(C)=O + methane, C = ethane, CC + CSCC(N=O)OC=O: 46; 46
CSCC(N=O)OC(C)=O + water, O = acetic acid, CC(=O)O + CSCC(O)N=O: -2; -8
CSCC(N=O)OC(C)=O + chlorine, ClCl = CC(=O)OC(CSCCl)N=O + hydrogen chloride, Cl: -115; -110
CSCC(N=O)OC(C)=O + chlorine, ClCl = CSCC(N=O)OC(=O)CCl + hydrogen chloride, Cl: -92; -87
CSCC(N=O)c1ccccc1 + hydrogen peroxide, OO = CS(=O)CC(N=O)c1ccccc1 + water, O: -219; -213
CSCC(N=O)c1ccccc1 + chlorine, ClCl = O=NC(CSCCl)c1ccccc1 + hydrogen chloride, Cl: -114; -110
CSCC(N=O)c1ccccc1 + methane, C = CCSC + O=NCc1ccccc1: 22; 10
CSCC(N=O)c1ccccc1 + chlorine, ClCl = CSCC(N=O)c1cccc(Cl)c1 + hydrogen chloride, Cl: -120; -117
CSCCN=O + methane, C = CCSC + CN=O: 12; 4
CSCCN=O + chlorine, ClCl = CSCC(Cl)N=O + hydrogen chloride, Cl: -118; -116
CSCCN=O + chlorine, ClCl = O=NCCSCCl + hydrogen chloride, Cl: -114; -110
CSCCN=O + methane, C = CCN=O + dimethyl sulfide, CSC: 7; 1
C[Si](C)(C)C(CC1CC1)N=O + chlorine, ClCl = C[Si](C)(C)C(CC1(Cl)CC1)N=O + hydrogen chloride, Cl: -128; -123
C[Si](C)(C)C(CC1CC1)N=O + methane, C = CC(N=O)[Si](C)(C)C + methylcyclopropane, CC1CC1: 12; 2
C[Si](C)(C)C(CC1CC1)N=O + hydrogen, [H][H] = CCCCC(N=O)[Si](C)(C)C: -148; -116
C[Si](C)(C)C(CC1CC1)N=O + chlorine, ClCl = C[Si](C)(CCl)C(CC1CC1)N=O + hydrogen chloride, Cl: -105; -102
C[Si](C)(C)CCN=O + methane, C = CC[Si](C)(C)C + CN=O: 23; 13
C[Si](C)(C)CCN=O + chlorine, ClCl = C[Si](C)(C)C(Cl)CN=O + hydrogen chloride, Cl: -116; -114
C[Si](C)(C)CCN=O + chlorine, ClCl = C[Si](C)(C)CC(Cl)N=O + hydrogen chloride, Cl: -121; -118
C[Si](C)(C)CCN=O + methane, C = CCN=O + C[Si](C)(C)C: 3; 1
Cc1ccc(C(C)N=O)cc1 + methane, C = CCN=O + Cc1ccc(C)cc1: 17; 8
Cc1ccc(C(C)N=O)cc1 + nitric acid, O[N+](=O)[O-] = Cc1ccc(C(C)N=O)cc1[N+](=O)[O-] + water, O: -118; -108
Cc1ccc(C(C)N=O)cc1 + chlorine, ClCl = CC(N=O)c1ccc(CCl)cc1 + hydrogen chloride, Cl: -113; -109
Cc1ccc(C(C)N=O)cc1 + chlorine, ClCl = Cc1ccc(C(C)N=O)c(Cl)c1 + hydrogen chloride, Cl: -121; -118